# Reaction enthalpies from bond strengths (computed, gas phase, 298.15 K, bond dissociation enthalpies in kJ/mol, machine-learned potential, ±2 kJ/mol)

O=C(C=CCBr)CF + ClCl -> Cl + O=C(C=CCBr)C(F)Cl; broken H-C in O=C(C=CCBr)CF 377.9, Cl-Cl in ClCl 242.0; formed H-Cl in Cl 431.1, C-Cl in O=C(C=CCBr)C(F)Cl 307.7; ΔH 619.9 - 738.8 = -118.9 kJ/mol